Isomers (calculated, gas phase, 298.15 K, ±1 kJ/mol)

C11H10O2S:

{"isomer": "O=C(O)[C@@H]1C=C[C@H](c2cccs2)C=C1", "enthalpy_above_the_lowest_of_these_kj_per_mol": 0.1}
{"isomer": "O=C(O)[C@@H]1C=C[C@@H](c2cccs2)C=C1", "enthalpy_above_the_lowest_of_these_kj_per_mol": 0.0}

C12H13FO2:

{"isomer": "CC#C[C@H](O)[C@H](O)Cc1ccc(F)cc1", "enthalpy_above_the_lowest_of_these_kj_per_mol": 1.8}
{"isomer": "CC#C[C@H](O)[C@@H](O)Cc1ccc(F)cc1", "enthalpy_above_the_lowest_of_these_kj_per_mol": 0.0}